## Bonds broken and formed (computed, isolated molecules, 298.15 K, bond dissociation enthalpies in kcal/mol, ±0.5 kcal/mol)

CCCC(C)CBr + hydrogen bromide (Br) -> 2 CCCBr
Broken: C-C in CCCC(C)CBr 84.7, Br-H in hydrogen bromide (Br) 87.2
Formed: C-Br in CCCBr 71.4, C-H in CCCBr 95.6
ΔH = 171.9 - 167.0 = 4.9 kcal/mol